## Conformers, computed (isolated molecules, atoms numbered as in the SMILES, hydrogens last, from a machine-learned potential, ±0.4 kJ/mol)

### O=C(O)C[C@@H]1C(=O)N[C@H]1c1ccncc1

conformer: shape, energy above the lowest (kJ/mol)
- 1: O1-C2-O3-H16 -1°; O1-C2-C4-C5 -10°; C2-C4-C5-C6 168°; N8-C9-C10-C11 20°, 0.00
- 2: O1-C2-O3-H16 -1°; O1-C2-C4-C5 8°; C2-C4-C5-C6 48°; N8-C9-C10-C11 -154°, 2.23
- 3: O1-C2-O3-H16 0°; O1-C2-C4-C5 104°; C2-C4-C5-C6 176°; N8-C9-C10-C11 31°, 6.64

### N#CCC(=O)/C=C\C=O

- 1: C2-C3-C4-O5 144°; C3-C4-C6-C7 166°; C6-C7-C8-O9 174°, 0.00
- 2: C2-C3-C4-O5 138°; C3-C4-C6-C7 -158°; C6-C7-C8-O9 -176°, 0.10
- 3: C2-C3-C4-O5 139°; C3-C4-C6-C7 -168°; C6-C7-C8-O9 -180°, 0.24
- 4: C2-C3-C4-O5 170°; C3-C4-C6-C7 -63°; C6-C7-C8-O9 -12°, 2.30
- 5: C2-C3-C4-O5 -138°; C3-C4-C6-C7 84°; C6-C7-C8-O9 -4°, 4.11

14
N#CCC(=O)/C=C\C=O conformer 1, 0.00 kJ/mol
N -0.125 -2.800 1.903
C -0.566 -2.337 0.940
C -1.103 -1.714 -0.266
C -0.451 -0.370 -0.602
O -0.275 -0.075 -1.762
C -0.134 0.517 0.544
C 0.668 1.593 0.493
C 1.431 2.078 -0.681
O 2.029 3.131 -0.625
H -0.983 -2.372 -1.122
H -2.171 -1.538 -0.121
H -0.582 0.248 1.492
H 0.819 2.183 1.388
H 1.442 1.456 -1.581

14
N#CCC(=O)/C=C\C=O conformer 2, 0.10 kJ/mol
N -3.267 1.090 0.968
C -2.201 1.425 0.676
C -0.844 1.804 0.297
C -0.065 0.678 -0.389
O 0.626 0.937 -1.347
C -0.184 -0.675 0.211
C 0.705 -1.669 0.053
C 1.978 -1.612 -0.705
O 2.655 -2.609 -0.833
H -0.297 2.090 1.198
H -0.863 2.658 -0.376
H -1.051 -0.845 0.837
H 0.525 -2.621 0.536
H 2.283 -0.650 -1.127

14
N#CCC(=O)/C=C\C=O conformer 3, 0.24 kJ/mol
N -0.351 3.025 -1.816
C -0.452 2.542 -0.772
C -0.566 1.893 0.531
C 0.104 0.517 0.587
O 0.739 0.213 1.571
C -0.120 -0.376 -0.578
C 0.186 -1.683 -0.637
C 0.791 -2.518 0.428
O 1.013 -3.692 0.221
H -1.625 1.762 0.762
H -0.122 2.514 1.304
H -0.582 0.082 -1.444
H -0.033 -2.232 -1.545
H 1.018 -2.047 1.388

14
N#CCC(=O)/C=C\C=O conformer 4, 2.30 kJ/mol
N 0.982 -2.473 0.029
C -0.007 -1.883 0.122
C -1.243 -1.114 0.212
C -1.207 0.255 -0.472
O -2.241 0.864 -0.605
C 0.052 0.799 -1.070
C 1.177 1.100 -0.413
C 1.320 0.906 1.044
O 0.380 0.658 1.769
H -1.495 -0.950 1.257
H -2.056 -1.675 -0.249
H -0.022 1.005 -2.131
H 2.024 1.509 -0.948
H 2.335 0.999 1.455

### CN(c1ncnc([Si](C)(C)C)n1)C1CCCCC1

- 1: C1-N2-C3-N4 -180°; N6-C7-Si8-C9 -141°; C1-N2-C13-C14 -63°; N2 on C13 equatorial, 0.00
- 2: C1-N2-C3-N4 -179°; N6-C7-Si8-C9 65°; C1-N2-C13-C14 113°; N2 on C13 equatorial, 7.24
- 3: C1-N2-C3-N4 -179°; N6-C7-Si8-C9 173°; C1-N2-C13-C14 24°; N2 on C13 axial, 16.26
- 4: C1-N2-C3-N4 180°; N6-C7-Si8-C9 169°; C1-N2-C13-C14 101°; N2 on C13 axial, 16.38
- 5: C1-N2-C3-N4 1°; N6-C7-Si8-C9 -143°; C1-N2-C13-C14 -72°, 24.78